Electron affinities of radicals (computed, gas phase, 298.15 K, ±0.5 kcal/mol)

{"radical": "Fc1ccc2c(c1)[N]C=C2Br", "anion": "Fc1ccc2c(Br)c[n-]c2c1", "electron_affinity_kcal_per_mol": 64.8}
{"radical": "C=CC(OC=N)B([O])O", "anion": "C=CC(OC=N)B([O-])O", "electron_affinity_kcal_per_mol": 73.6}